Computed bond strengths of CC(=O)NC(O)C(=O)CP(C)C (gas phase, 298.15 K, ±0.5 kcal/mol)

bond,radicals formed,bond dissociation enthalpy (kcal/mol)
C-P,[CH2]C(=O)C(O)NC(C)=O + C[P]C,68.1
C-H,CC(=O)N[C](O)C(=O)CP(C)C + [H],74.5
C-P,C[P]CC(=O)C(O)NC(C)=O + [CH3],74.7
C-C,CC(=O)N[CH]O + CP(C)C[C]=O,78.6
C-O,CC(=O)N[CH]C(=O)CP(C)C + [OH],81.3
C-N,CC([NH])=O + CP(C)CC(=O)[CH]O,81.8
C-C,CC(=O)NC(O)[C]=O + [CH2]P(C)C,85.3
C-H,CC(=O)NC(O)C(=O)[CH]P(C)C + [H],88.3
C-C,[CH3] + CP(C)CC(=O)C(O)N[C]=O,90.8
C-N,C[C]=O + CP(C)CC(=O)C([NH])O,96.8
C-H,[CH2]P(C)CC(=O)C(O)NC(C)=O + [H],97.7
C-H,[CH2]C(=O)NC(O)C(=O)CP(C)C + [H],98.5
O-H,CC(=O)NC([O])C(=O)CP(C)C + [H],105.1
N-H,CC(=O)[N]C(O)C(=O)CP(C)C + [H],111.6